Bond strengths (computed, gas phase, 298.15 K, ±2 kJ/mol)

CCCOC(=O)c1cccc(NC(C)=O)c1:

| bond | radicals formed | bond dissociation enthalpy (kJ/mol) |
| --- | --- | --- |
| C-C | [CH3] (methyl radical) + [CH2]COC(=O)c1cccc(NC(C)=O)c1 | 380.0 |
| C-C | [CH2]C (ethyl radical) + [CH2]OC(=O)c1cccc(NC(C)=O)c1 | 373.2 |
| C-O | [CH2]CC + CC(=O)Nc1cccc(C([O])=O)c1 | 377.4 |
| C-O | CCC[O] + CC(=O)Nc1cccc([C]=O)c1 | 421.9 |
| C-C | CCCO[C]=O + CC(=O)Nc1c[c]ccc1 | 450.9 |
| C-N | CCCOC(=O)c1c[c]ccc1 + CC([NH])=O | 461.2 |
| C-N | CCCOC(=O)c1cccc([NH])c1 + C[C]=O (acetyl radical) | 351.2 |
| C-C | CCCOC(=O)c1cccc(N[C]=O)c1 + [CH3] (methyl radical) | 368.8 |
| C-H | [CH2]CCOC(=O)c1cccc(NC(C)=O)c1 + [H] (hydrogen atom) | 425.5 |
| C-H | C[CH]COC(=O)c1cccc(NC(C)=O)c1 + [H] (hydrogen atom) | 416.2 |
| C-H | CC[CH]OC(=O)c1cccc(NC(C)=O)c1 + [H] (hydrogen atom) | 409.9 |
| C-H | CCCOC(=O)c1[c]ccc(NC(C)=O)c1 + [H] (hydrogen atom) | 478.5 |
| C-H | CCCOC(=O)c1c[c]cc(NC(C)=O)c1 + [H] (hydrogen atom) | 472.0 |
| C-H | CCCOC(=O)c1cc[c]c(NC(C)=O)c1 + [H] (hydrogen atom) | 475.2 |
| N-H | CCCOC(=O)c1cccc([N]C(C)=O)c1 + [H] (hydrogen atom) | 407.2 |
| C-H | [CH2]C(=O)Nc1cccc(C(=O)OCCC)c1 + [H] (hydrogen atom) | 409.7 |
| C-H | CCCOC(=O)c1[c]c(NC(C)=O)ccc1 + [H] (hydrogen atom) | 479.4 |

CCCOC(=O)c1cccc(OC(C)=O)c1:

| bond | radicals formed | bond dissociation enthalpy (kJ/mol) |
| --- | --- | --- |
| C-C | [CH3] (methyl radical) + [CH2]COC(=O)c1cccc(OC(C)=O)c1 | 381.0 |
| C-C | [CH2]C (ethyl radical) + [CH2]OC(=O)c1cccc(OC(C)=O)c1 | 373.5 |
| C-O | [CH2]CC + CC(=O)Oc1cccc(C([O])=O)c1 | 377.7 |
| C-O | CCC[O] + CC(=O)Oc1cccc([C]=O)c1 | 421.8 |
| C-C | CCCO[C]=O + CC(=O)Oc1c[c]ccc1 | 449.7 |
| C-O | CCCOC(=O)c1c[c]ccc1 + CC([O])=O | 418.2 |
| C-O | CCCOC(=O)c1cccc([O])c1 + C[C]=O (acetyl radical) | 321.7 |
| C-C | CCCOC(=O)c1cccc(O[C]=O)c1 + [CH3] (methyl radical) | 394.1 |
| C-H | [CH2]CCOC(=O)c1cccc(OC(C)=O)c1 + [H] (hydrogen atom) | 426.1 |
| C-H | C[CH]COC(=O)c1cccc(OC(C)=O)c1 + [H] (hydrogen atom) | 416.2 |
| C-H | CC[CH]OC(=O)c1cccc(OC(C)=O)c1 + [H] (hydrogen atom) | 410.3 |
| C-H | CCCOC(=O)c1[c]ccc(OC(C)=O)c1 + [H] (hydrogen atom) | 478.2 |
| C-H | CCCOC(=O)c1c[c]cc(OC(C)=O)c1 + [H] (hydrogen atom) | 473.4 |
| C-H | CCCOC(=O)c1cc[c]c(OC(C)=O)c1 + [H] (hydrogen atom) | 475.9 |
| C-H | [CH2]C(=O)Oc1cccc(C(=O)OCCC)c1 + [H] (hydrogen atom) | 412.0 |
| C-H | CCCOC(=O)c1[c]c(OC(C)=O)ccc1 + [H] (hydrogen atom) | 478.5 |

CCCOC(=O)c1cccc(SC)c1:

| bond | radicals formed | bond dissociation enthalpy (kJ/mol) |
| --- | --- | --- |
| C-C | [CH3] (methyl radical) + [CH2]COC(=O)c1cccc(SC)c1 | 379.7 |
| C-C | [CH2]C (ethyl radical) + [CH2]OC(=O)c1cccc(SC)c1 | 373.0 |
| C-O | [CH2]CC + CSc1cccc(C([O])=O)c1 | 376.7 |
| C-O | CCC[O] + CSc1cccc([C]=O)c1 | 420.8 |
| C-C | CCCO[C]=O + CSc1c[c]ccc1 | 449.9 |
| C-S | CCCOC(=O)c1c[c]ccc1 + C[S] | 363.3 |
| C-S | CCCOC(=O)c1cccc([S])c1 + [CH3] (methyl radical) | 285.1 |
| C-H | [CH2]CCOC(=O)c1cccc(SC)c1 + [H] (hydrogen atom) | 425.5 |
| C-H | C[CH]COC(=O)c1cccc(SC)c1 + [H] (hydrogen atom) | 416.1 |
| C-H | CC[CH]OC(=O)c1cccc(SC)c1 + [H] (hydrogen atom) | 409.9 |
| C-H | CCCOC(=O)c1[c]ccc(SC)c1 + [H] (hydrogen atom) | 478.2 |
| C-H | CCCOC(=O)c1c[c]cc(SC)c1 + [H] (hydrogen atom) | 472.0 |
| C-H | CCCOC(=O)c1cc[c]c(SC)c1 + [H] (hydrogen atom) | 474.3 |
| C-H | [CH2]Sc1cccc(C(=O)OCCC)c1 + [H] (hydrogen atom) | 395.3 |
| C-H | CCCOC(=O)c1[c]c(SC)ccc1 + [H] (hydrogen atom) | 477.8 |

CCCOC(=O)c1ccccc1:

| bond | radicals formed | bond dissociation enthalpy (kJ/mol) |
| --- | --- | --- |
| C-C | [CH3] (methyl radical) + [CH2]COC(=O)c1ccccc1 | 380.6 |
| C-C | [CH2]C (ethyl radical) + [CH2]OC(=O)c1ccccc1 | 373.0 |
| C-O | [CH2]CC + [O]C(=O)c1ccccc1 | 376.1 |
| C-O | CCC[O] + O=[C]c1ccccc1 | 420.5 |
| C-C | CCCO[C]=O + [c]1ccccc1 (phenyl radical) | 449.2 |
| C-H | [CH2]CCOC(=O)c1ccccc1 + [H] (hydrogen atom) | 425.6 |
| C-H | C[CH]COC(=O)c1ccccc1 + [H] (hydrogen atom) | 416.4 |
| C-H | CC[CH]OC(=O)c1ccccc1 + [H] (hydrogen atom) | 410.2 |
| C-H | CCCOC(=O)c1[c]cccc1 + [H] (hydrogen atom) | 475.3 |
| C-H | CCCOC(=O)c1c[c]ccc1 + [H] (hydrogen atom) | 472.3 |
| C-H | CCCOC(=O)c1cc[c]cc1 + [H] (hydrogen atom) | 471.8 |

CCOC(=O)c1cccc(-c2ccccc2)c1:

| bond | radicals formed | bond dissociation enthalpy (kJ/mol) |
| --- | --- | --- |
| C-C | [CH3] (methyl radical) + [CH2]OC(=O)c1cccc(-c2ccccc2)c1 | 377.0 |
| C-O | [CH2]C (ethyl radical) + [O]C(=O)c1cccc(-c2ccccc2)c1 | 374.6 |
| C-O | CC[O] + O=[C]c1cccc(-c2ccccc2)c1 | 421.1 |
| C-C | CCO[C]=O + [c]1cccc(-c2ccccc2)c1 | 449.5 |
| C-C | CCOC(=O)c1c[c]ccc1 + [c]1ccccc1 (phenyl radical) | 494.6 |
| C-H | [CH2]COC(=O)c1cccc(-c2ccccc2)c1 + [H] (hydrogen atom) | 430.0 |
| C-H | C[CH]OC(=O)c1cccc(-c2ccccc2)c1 + [H] (hydrogen atom) | 408.3 |
| C-H | CCOC(=O)c1[c]ccc(-c2ccccc2)c1 + [H] (hydrogen atom) | 477.0 |
| C-H | CCOC(=O)c1c[c]cc(-c2ccccc2)c1 + [H] (hydrogen atom) | 472.2 |
| C-H | CCOC(=O)c1cc[c]c(-c2ccccc2)c1 + [H] (hydrogen atom) | 471.2 |
| C-H | CCOC(=O)c1cccc(-c2[c]cccc2)c1 + [H] (hydrogen atom) | 471.2 |
| C-H | CCOC(=O)c1cccc(-c2c[c]ccc2)c1 + [H] (hydrogen atom) | 471.3 |
| C-H | CCOC(=O)c1cccc(-c2cc[c]cc2)c1 + [H] (hydrogen atom) | 472.8 |
| C-H | CCOC(=O)c1[c]c(-c2ccccc2)ccc1 + [H] (hydrogen atom) | 474.7 |

CCOC(=O)c1cccc(C(=O)O)c1:

| bond | radicals formed | bond dissociation enthalpy (kJ/mol) |
| --- | --- | --- |
| C-C | [CH3] (methyl radical) + [CH2]OC(=O)c1cccc(C(=O)O)c1 | 378.1 |
| C-O | [CH2]C (ethyl radical) + [O]C(=O)c1cccc(C(=O)O)c1 | 378.1 |
| C-O | CC[O] + O=[C]c1cccc(C(=O)O)c1 | 423.4 |
| C-C | CCO[C]=O + O=C(O)c1c[c]ccc1 | 449.6 |
| C-C | CCOC(=O)c1c[c]ccc1 + O=[C]O | 446.7 |
| C-O | CCOC(=O)c1cccc([C]=O)c1 + [OH] (hydroxyl radical) | 459.1 |
| C-H | [CH2]COC(=O)c1cccc(C(=O)O)c1 + [H] (hydrogen atom) | 431.0 |
| C-H | C[CH]OC(=O)c1cccc(C(=O)O)c1 + [H] (hydrogen atom) | 408.9 |
| C-H | CCOC(=O)c1[c]ccc(C(=O)O)c1 + [H] (hydrogen atom) | 477.2 |
| C-H | CCOC(=O)c1c[c]cc(C(=O)O)c1 + [H] (hydrogen atom) | 474.5 |
| C-H | CCOC(=O)c1cc[c]c(C(=O)O)c1 + [H] (hydrogen atom) | 477.2 |
| O-H | CCOC(=O)c1cccc(C([O])=O)c1 + [H] (hydrogen atom) | 459.1 |
| C-H | CCOC(=O)c1[c]c(C(=O)O)ccc1 + [H] (hydrogen atom) | 480.6 |

CCOC(=O)c1cccc(C(=O)OC)c1:

| bond | radicals formed | bond dissociation enthalpy (kJ/mol) |
| --- | --- | --- |
| C-C | [CH3] (methyl radical) + [CH2]OC(=O)c1cccc(C(=O)OC)c1 | 377.8 |
| C-O | [CH2]C (ethyl radical) + COC(=O)c1cccc(C([O])=O)c1 | 376.9 |
| C-O | CC[O] + COC(=O)c1cccc([C]=O)c1 | 422.5 |
| C-C | CCO[C]=O + COC(=O)c1c[c]ccc1 | 449.7 |
| C-C | CCOC(=O)c1c[c]ccc1 + CO[C]=O | 450.9 |
| C-O | CCOC(=O)c1cccc([C]=O)c1 + C[O] (methoxy radical) | 421.9 |
| C-O | CCOC(=O)c1cccc(C([O])=O)c1 + [CH3] (methyl radical) | 367.9 |
| C-H | [CH2]COC(=O)c1cccc(C(=O)OC)c1 + [H] (hydrogen atom) | 430.8 |
| C-H | C[CH]OC(=O)c1cccc(C(=O)OC)c1 + [H] (hydrogen atom) | 408.7 |
| C-H | CCOC(=O)c1[c]ccc(C(=O)OC)c1 + [H] (hydrogen atom) | 476.8 |
| C-H | CCOC(=O)c1c[c]cc(C(=O)OC)c1 + [H] (hydrogen atom) | 474.1 |
| C-H | CCOC(=O)c1cc[c]c(C(=O)OC)c1 + [H] (hydrogen atom) | 476.6 |
| C-H | [CH2]OC(=O)c1cccc(C(=O)OCC)c1 + [H] (hydrogen atom) | 415.2 |
| C-H | CCOC(=O)c1[c]c(C(=O)OC)ccc1 + [H] (hydrogen atom) | 480.0 |

CCOC(=O)c1cccc(C(C)=O)c1:

| bond | radicals formed | bond dissociation enthalpy (kJ/mol) |
| --- | --- | --- |
| C-C | [CH3] (methyl radical) + [CH2]OC(=O)c1cccc(C(C)=O)c1 | 378.0 |
| C-O | [CH2]C (ethyl radical) + CC(=O)c1cccc(C([O])=O)c1 | 377.7 |
| C-O | CC[O] + CC(=O)c1cccc([C]=O)c1 | 423.2 |
| C-C | CCO[C]=O + CC(=O)c1c[c]ccc1 | 450.2 |
| C-C | CCOC(=O)c1c[c]ccc1 + C[C]=O (acetyl radical) | 410.6 |
| C-C | CCOC(=O)c1cccc([C]=O)c1 + [CH3] (methyl radical) | 357.9 |
| C-H | [CH2]COC(=O)c1cccc(C(C)=O)c1 + [H] (hydrogen atom) | 430.9 |
| C-H | C[CH]OC(=O)c1cccc(C(C)=O)c1 + [H] (hydrogen atom) | 408.8 |
| C-H | CCOC(=O)c1[c]ccc(C(C)=O)c1 + [H] (hydrogen atom) | 476.4 |
| C-H | CCOC(=O)c1c[c]cc(C(C)=O)c1 + [H] (hydrogen atom) | 472.7 |
| C-H | CCOC(=O)c1cc[c]c(C(C)=O)c1 + [H] (hydrogen atom) | 470.4 |
| C-H | [CH2]C(=O)c1cccc(C(=O)OCC)c1 + [H] (hydrogen atom) | 404.1 |
| C-H | CCOC(=O)c1[c]c(C(C)=O)ccc1 + [H] (hydrogen atom) | 472.6 |